**Tautomers, calculated (isolated molecules, 298.15 K, ±1.7 kJ/mol)**

tautomer A: tautomer B; ΔH (A to B) (kJ/mol); ΔG (A to B) (kJ/mol)
- O=CCC=CC=Cc1ccccc1: O=CC=CC=CCc1ccccc1; -6; -4
- OC=CC=CC=Cc1ccccc1: O=CC=CC=CCc1ccccc1; -17; -17
- O=CCC=CC=S: O=CC=CC=CS; -20; -19
- OC=CC=CC=S: O=CC=CC=CS; -25; -27
- O=CC=CCC=S: O=CC=CC=CS; -32; -30
- C#CC=CCC=N: C#CC=CC=CN; -24; -21
- C=C(C)C=CCC=N: C=C(C)C=CC=CN; -18; -16
- CC(C)=CC=CC=N: C=C(C)C=CC=CN; 8; 10
- CC(C)C=CCC=N: CC(C)C=CC=CN; -13; -12
- CS(=O)(=O)C=CCC=N: CS(=O)(=O)C=CC=CN; -26; -26
- CSC=CCC=N: CSC=CC=CN; -15; -14
- NC=CC=CC=C(O)O: NC=CC=CCC(=O)O; -86; -79
- N=CCC=CC=C(O)O: NC=CC=CCC(=O)O; -99; -94
- N=CCC=CCC(=O)O: NC=CC=CCC(=O)O; -13; -12
- N=CCC=COC(F)(F)F: NC=CC=COC(F)(F)F; -20; -17
- N=CCC=Cc1ccc(C(F)(F)F)cc1: NC=CC=Cc1ccc(C(F)(F)F)cc1; -23; -24
- N=C1C=CC(=CCC=CN)C=C1: NC=CC=Cc1ccc(N)cc1; -94; -97
- N=CCCC=C1C=CC(=N)C=C1: NC=CC=Cc1ccc(N)cc1; -89; -91
- N=CCC=Cc1ccc(N)cc1: NC=CC=Cc1ccc(N)cc1; -16; -15
- N=CCC=Cc1ccc([N+](=O)[O-])cc1: NC=CC=Cc1ccc([N+](=O)[O-])cc1; -22; -20